Geometry (computed, isolated molecules, Å, at the energy minimum)

**COC(=O)CNC(=O)COP(=O)(OC)OC, C7H14NO7P**

Rotational constants (GHz): 0.913, 0.236, 0.206

30
COC(=O)CNC(=O)COP(=O)(OC)OC C7H14NO7P
H -3.3552 2.9832 2.8976
N -0.3386 -1.7038 -0.8153
H 4.5269 -2.2989 0.0098
C 0.7209 1.8253 1.2257
C 4.3918 -2.2743 -1.0680
O -1.8945 -0.0685 0.5086
P -1.7798 1.1769 1.4719
H 0.6739 -2.4878 -2.4177
O -0.8697 -0.7720 -2.8227
H 1.0738 0.9373 0.7052
C 2.0881 -1.9480 -0.9195
H -4.3298 3.5235 1.5083
H -2.9748 -0.1277 -1.2419
H -1.7109 1.1141 -1.2023
O -0.6502 2.0998 0.8724
C 0.7378 -2.4956 -1.3309
O -3.0727 1.9854 1.0994
O -1.5937 0.7826 2.8573
C -3.3504 3.1894 1.8301
H 0.6688 -3.5304 -0.9976
C -1.9639 0.0972 -0.9097
H 5.0614 -2.9720 -1.5558
H -0.4414 -1.5824 0.1780
C -0.9969 -0.8331 -1.6139
H -2.6031 3.9444 1.5956
O 2.2621 -0.9714 -0.2368
H 0.8010 1.6888 2.3007
H 1.2921 2.6905 0.9090
O 3.0686 -2.7094 -1.4097
H 4.5586 -1.2631 -1.4282

**COC(=O)CNC(=O)CP(C)C, C7H14NO3P**

Rotational constants (GHz): 1.657, 0.406, 0.367

26
COC(=O)CNC(=O)CP(C)C C7H14NO3P
N 0.6033 -1.5158 -0.3138
H -0.3568 -1.7991 -0.4262
C -2.6256 -0.5767 3.0456
H -0.0517 -1.9204 2.3376
P -1.8307 -0.5889 1.3933
O 2.1362 0.3893 -2.9518
H 2.4471 -1.3956 -1.2578
C -0.0885 -0.9051 1.9370
H 2.0502 2.4539 -2.7972
O 0.2463 0.8164 -1.8143
H -1.2831 1.7436 1.9129
H -2.6155 -1.5814 3.4661
C 2.0128 1.6809 -3.5595
H -2.1195 0.1038 3.7317
C -1.7148 1.2079 1.0662
C 0.9035 -0.7884 0.8051
H 1.0740 1.7559 -4.1015
H 0.2191 -0.2096 2.7171
H 1.1360 -2.0276 -2.2508
C 1.3912 -1.2896 -1.4919
O 1.9158 -0.1160 0.8763
H -3.6645 -0.2660 2.9416
H -2.7113 1.5997 0.8654
H 2.8549 1.7659 -4.2356
H -1.0996 1.3697 0.1814
C 1.1711 0.0931 -2.0767

**COC(=O)CNC(=O)CS, C5H9NO3S**

Rotational constants (GHz): 2.192, 0.502, 0.413

19
COC(=O)CNC(=O)CS C5H9NO3S
H -2.5521 -2.9877 -1.0065
O -0.8554 -1.9903 -1.6681
H -1.0211 -3.8358 -0.7303
C 0.9838 1.9508 0.2010
O -1.0263 -1.5268 0.5239
S 0.6455 1.9414 3.0382
H 1.6888 1.1066 3.0942
C 1.1051 2.7515 1.4875
C -1.5735 -3.2077 -1.4235
O 1.4938 2.3724 -0.8246
H 0.4391 3.6091 1.3978
C -0.6535 -1.2386 -0.5851
H -1.6650 -3.6884 -2.3897
H -0.4523 0.5630 -1.7018
H 2.1188 3.1377 1.5377
N 0.2812 0.8044 0.2503
H -0.1158 0.4749 1.1170
H 1.0587 -0.2528 -1.3820
C 0.1002 0.0163 -0.9362

**COC(=O)CNC(=O)C[SiH3], C5H11NO3Si**

Rotational constants (GHz): 3.153, 0.405, 0.382

21
COC(=O)CNC(=O)C[SiH3] C5H11NO3Si
H 0.0959 0.6306 -0.9110
H 1.0516 -1.7886 0.2044
Si -3.7766 0.5884 -0.7050
H 4.5576 0.4769 0.5968
H -3.3023 1.4252 0.4148
C -2.2903 -0.0965 -1.6345
C 4.0521 0.3990 1.5551
H -1.7818 0.7071 -2.1677
C 1.9658 0.0999 0.5626
C -1.3721 -0.8150 -0.6833
O 2.8592 -0.3861 1.4234
H -4.5725 1.4244 -1.6249
N -0.1795 -0.2179 -0.4475
H -2.6517 -0.8202 -2.3648
O 2.1153 1.1119 -0.0757
H 4.6676 -0.1285 2.2733
H 3.8071 1.3944 1.9147
C 0.7476 -0.7817 0.4932
H 0.3082 -0.8635 1.4884
H -4.6114 -0.5068 -0.1887
O -1.6897 -1.8530 -0.1235